# Calculated electron affinities of radicals (gas phase, 298.15 K, ±1.8 kJ/mol)

| radical | anion | electron affinity (kJ/mol) |
| --- | --- | --- |
| [O]C1=NNCC1 | [O-]C1=NNCC1 | 156.2 |
| OC1=N[N]CC1 | OC1=N[N-]CC1 | 74.4 |
| CCC([O])CBr | CCC([O-])CBr | 246.3 |